Electron affinities of radicals (computed, gas phase, 298.15 K, machine-learned potential, ±1.9 kJ/mol)

radical: anion; electron affinity (kJ/mol)
- C#CCC#CCC([CH2])=O: C#CCC#CCC([CH2-])=O; 193
- C#CCC#C[CH]C(C)=O: C#CCC#C[CH-]C(C)=O; 198
- [C]#Cc1ccco1: [C-]#Cc1ccco1; 296
- [C]#CCC#CCC=C: [C-]#CCC#CCC=C; 296
- [C]#CCC#CCC#C: [C-]#CCC#CCC#C; 297
- [C]#CCC#CCN(C)C: [C-]#CCC#CCN(C)C; 300
- [C]#Cc1cccs1: [C-]#Cc1cccs1; 302
- [C]#CCB(O)O: [C-]#CCB(O)O; 306
- [C]#Cc1ccccc1: [C-]#Cc1ccccc1; 307
- [C]#CCC#CCF: [C-]#CCC#CCF; 308
- C#CCB([O])O: C#CCB([O-])O; 308
- [C]#CCC#CC#C: [C-]#CCC#CC#C; 311
- [C]#CCC#CCC(C)=O: [C-]#CCC#CCC(C)=O; 318
- [C]#CCC#CC(F)(F)F: [C-]#CCC#CC(F)(F)F; 329
- [C]#CC#CCC#C: [C-]#CC#CCC#C; 334
- [C]#CCBr: [C-]#CCBr; 334